## Heats of reaction (computed, gas phase, 298.15 K, ±0.7 kcal/mol)

reaction	type	ΔH (kcal/mol)
CC(=O)OC(Cc1ccc(C)cc1)c1ccco1 + chlorine, ClCl = CC(=O)OC(Cc1ccc(CCl)cc1)c1ccco1 + hydrogen chloride, Cl	chlorination of a saturated carbon	-27.4
CC(=O)OC(Cc1cccs1)S(C)=O + methane, C = CC(=O)OCS(C)=O + 2-ethylthiophene, CCc1cccs1	exchange of groups with methane	9.0
CC(=O)OC(Cl)CC(F)F + water, O = CC(=O)OC(O)CC(F)F + hydrogen chloride, Cl	exchange of chlorine for hydroxyl	-4.4
CC(=O)OC(Cl)Cc1ccco1 + chlorine, ClCl = CC(=O)OC(Cl)Cc1ccc(Cl)o1 + hydrogen chloride, Cl	chlorination of the aromatic ring	-26.4
CC(=O)OC(S)CC1CC1 + hydrogen, [H][H] = CC(=O)OC(S)CC(C)C	opening of the three-membered ring with hydrogen	-37.5
CC(=O)OC(S)C[SiH3] + chlorine, ClCl = CC(=O)OC(S)C([SiH3])Cl + hydrogen chloride, Cl	chlorination of a saturated carbon	-25.5